# Isomers of C14H8N2O4S (calculated, gas phase, 298.15 K, from a machine-learned potential, ±0.9 kcal/mol)

| isomer | relative enthalpy (kcal/mol) |
| --- | --- |
| O=Cc1c(OC(=O)c2nccs2)cc2cccnc2c1O | 0.0 |
| O=C(Oc1cncc2c1SCO2)c1cnc2cocc2c1 | 36.5 |